Electron affinities of radicals, calculated (isolated molecules, 298.15 K, machine-learned potential, ±1.9 kJ/mol)

| radical | anion | electron affinity (kJ/mol) |
| --- | --- | --- |
| CC(C)N(N)C([O])=O | CC(C)N(N)C(=O)[O-] | 339 |